**Computed heats of reaction (gas phase, 298.15 K, ±0.6 kcal/mol)**

reaction: type; reaction enthalpy (kcal/mol); Gibbs energy of reaction (kcal/mol); log10 K
C#CCOCC=O + C → C#CCOCC + C=O: exchange of groups with methane; 7.4; 5.8; -4.2
C#CCOCC=O + OO → C#CCOCC(=O)O + O: oxidation of the C(=O)-H group with hydrogen peroxide; -88.6; -87.3; 64.0
C#CCOCC=O + NO → C#CCOCC=NO + O: oxime formation; -13.7; -12.5; 9.2
C#CCOCC=O + [H][H] → C=CCOCC=O: hydrogenation of the C#C bond to C=C; -42.3; -34.5; 25.3
C#CCOCC=O + CO → C#CCOCC(O)OC: addition of methanol to the carbonyl group; -13.5; -0.9; 0.7
C#CCOCC=O + C → C#CC + COCC=O: exchange of groups with methane; 1.4; -0.7; 0.5
C#CCOCC=O + ClCl → C#CC(Cl)OCC=O + Cl: chlorination of a saturated carbon; -29.3; -29.5; 21.6
C#CCOCC=O + C#N → C#CCOCC(O)C#N: addition of hydrogen cyanide to the carbonyl group; -15.5; -4.6; 3.3
CC#CC(F)F + ClCl → FC(F)C#CCCl + Cl: chlorination of a saturated carbon; -22.5; -21.8; 16.0
CC#CC(F)F + ClCl → CC#CC(F)(F)Cl + Cl: chlorination of a saturated carbon; -27.8; -27.1; 19.8
CC#CC(F)F + [H][H] → CC=CC(F)F: hydrogenation of the C#C bond to C=C; -44.4; -34.7; 25.5
CC#CC(F)F + C → C#CC + CC(F)F: exchange of groups with methane; -2.5; -2.5; 1.8
CC(C)(C=O)CC(N)=O + O → CC(C)(CC(N)=O)C(O)O: hydration of the carbonyl group; -8.9; 3.0; -2.2
CC(C)(C=O)CC(N)=O + C#N → CC(C)(CC(N)=O)C(O)C#N: addition of hydrogen cyanide to the carbonyl group; -15.8; -4.1; 3.0
CC(C)(C=O)CC(N)=O + CN → CN=CC(C)(C)CC(N)=O + O: imine formation with methylamine; -5.4; -3.8; 2.8
CC(C)(C=O)CC(N)=O + O → CC(C)(C=O)CC(=O)O + N: hydrolysis of the C(=O)-N bond; 2.4; 2.1; -1.5
CC(C)(C=O)CC(N)=O + ClCl → CC(C=O)(CCl)CC(N)=O + Cl: chlorination of a saturated carbon; -27.3; -27.0; 19.8
CC(C)(C=O)CC(N)=O + ClCl → CC(C)(C=O)C(Cl)C(N)=O + Cl: chlorination of a saturated carbon; -26.7; -25.9; 19.0
CC(C)(C=O)CC(N)=O + OO → CC(C)(CC(N)=O)C(=O)O + O: oxidation of the C(=O)-H group with hydrogen peroxide; -87.6; -86.0; 63.0
CC(C)(C=O)CC(N)=O + C → CC(C)CC(N)=O + CC=O: exchange of groups with methane; 5.8; 2.5; -1.8
CSc1ccc(Cl)o1 + ClCl → CSc1oc(Cl)cc1Cl + Cl: chlorination of the aromatic ring; -23.9; -23.3; 17.1
CSc1ccc(Cl)o1 + O[N+](=O)[O-] → CSc1cc([N+](=O)[O-])c(Cl)o1 + O: nitration of the aromatic ring with nitric acid; -23.4; -21.8; 16.0
CSc1ccc(Cl)o1 + OO → CS(=O)c1ccc(Cl)o1 + O: oxidation of the sulfur atom with hydrogen peroxide; -46.7; -45.1; 33.1
CSc1ccc(Cl)o1 + O[N+](=O)[O-] → CSc1oc(Cl)cc1[N+](=O)[O-] + O: nitration of the aromatic ring with nitric acid; -26.6; -24.7; 18.1
CSc1ccc(Cl)o1 + ClCl → ClCSc1ccc(Cl)o1 + Cl: chlorination of a saturated carbon; -26.6; -25.7; 18.8
CSc1ccc(Cl)o1 + ClCl → CSc1cc(Cl)c(Cl)o1 + Cl: chlorination of the aromatic ring; -24.1; -23.4; 17.2
C=CCCOC(F)(F)F + C → C=CCC + COC(F)(F)F: exchange of groups with methane; 5.3; 3.0; -2.2
C=CCCOC(F)(F)F + O → CC(O)CCOC(F)(F)F: addition of water to the C=C bond; -13.5; -2.1; 1.5
C=CCCOC(F)(F)F + Cl → CC(Cl)CCOC(F)(F)F: addition of hydrogen chloride to the C=C bond; -18.5; -7.2; 5.3
C=CCCOC(F)(F)F + ClCl → C=CCC(Cl)OC(F)(F)F + Cl: chlorination of a saturated carbon; -29.1; -28.3; 20.8
C=CCCOC(F)(F)F + Br → FC(F)(F)OCCCCBr: addition of hydrogen bromide to the C=C bond; -17.6; -6.5; 4.8
C=CCCOC(F)(F)F + ClCl → C=CC(Cl)COC(F)(F)F + Cl: chlorination of a saturated carbon; -28.3; -27.8; 20.3
C=CCCOC(F)(F)F + C=CC=C → FC(F)(F)OCCC1CC=CCC1: Diels-Alder reaction with 1,3-butadiene; -40.1; -24.7; 18.1
C=CCCOC(F)(F)F + Br → CC(Br)CCOC(F)(F)F: addition of hydrogen bromide to the C=C bond; -20.3; -8.8; 6.5
CCc1cc(C)no1 + ClCl → CCc1cc(CCl)no1 + Cl: chlorination of a saturated carbon; -26.2; -25.7; 18.9
CCc1cc(C)no1 + ClCl → CCc1onc(C)c1Cl + Cl: chlorination of the aromatic ring; -27.2; -26.8; 19.6
CCc1cc(C)no1 + C → CC + Cc1cc(C)on1: exchange of groups with methane; 1.5; 0.7; -0.5
CCc1cc(C)no1 + O[N+](=O)[O-] → CCc1onc(C)c1[N+](=O)[O-] + O: nitration of the aromatic ring with nitric acid; -28.1; -26.3; 19.3
CCc1cc(C)no1 + ClCl → Cc1cc(CCCl)on1 + Cl: chlorination of a saturated carbon; -28.6; -27.9; 20.5
Cc1ccc(CP)cc1 + ClCl → Cc1ccc(CP)cc1Cl + Cl: chlorination of the aromatic ring; -30.4; -29.2; 21.4
Cc1ccc(CP)cc1 + ClCl → Cc1ccc(CP)c(Cl)c1 + Cl: chlorination of the aromatic ring; -30.4; -29.6; 21.7
Cc1ccc(CP)cc1 + O[N+](=O)[O-] → Cc1ccc(CP)c([N+](=O)[O-])c1 + O: nitration of the aromatic ring with nitric acid; -28.7; -26.9; 19.7
Cc1ccc(CP)cc1 + O[N+](=O)[O-] → Cc1ccc(CP)cc1[N+](=O)[O-] + O: nitration of the aromatic ring with nitric acid; -29.0; -26.6; 19.5
Cc1ccc(CP)cc1 + ClCl → PCc1ccc(CCl)cc1 + Cl: chlorination of a saturated carbon; -27.4; -26.4; 19.4
Cc1ccc(CP)cc1 + ClCl → Cc1ccc(C(P)Cl)cc1 + Cl: chlorination of a saturated carbon; -27.2; -26.5; 19.4
Cc1ccc(CP)cc1 + C → CP + Cc1ccc(C)cc1: exchange of groups with methane; 2.8; 0.7; -0.5
CN(CS)N=O + ClCl → O=NN(CS)CCl + Cl: chlorination of a saturated carbon; -27.8; -27.5; 20.1
CN(CS)N=O + ClCl → CN(N=O)C(S)Cl + Cl: chlorination of a saturated carbon; -25.6; -25.5; 18.7
C=CC(C)(C)CCC + O → CCCC(C)(C)CCO: addition of water to the C=C bond; -6.9; 4.0; -2.9
C=CC(C)(C)CCC + BrBr → CCCC(C)(C)C(Br)CBr: addition of bromine to the C=C bond; -27.1; -15.3; 11.2
C=CC(C)(C)CCC + Cl → CCCC(C)(C)CCCl: addition of hydrogen chloride to the C=C bond; -13.4; -3.2; 2.4
C=CC(C)(C)CCC + ClCl → C=CC(C)(C)CCCCl + Cl: chlorination of a saturated carbon; -29.1; -28.2; 20.7
C=CC(C)(C)CCC + C → C=CC(C)C + CCCC: exchange of groups with methane; 4.3; 2.0; -1.5
C=CC(C)(C)CCC + Br → CCCC(C)(C)C(C)Br: addition of hydrogen bromide to the C=C bond; -18.5; -7.2; 5.3
C=CC(C)(C)CCC + C=CC=C → CCCC(C)(C)C1CC=CCC1: Diels-Alder reaction with 1,3-butadiene; -37.0; -21.7; 15.9
C=CC(C)(C)CCC + Br → CCCC(C)(C)CCBr: addition of hydrogen bromide to the C=C bond; -16.4; -5.6; 4.1
CCCC(=S)OC + ClCl → CCCC(=S)OCCl + Cl: chlorination of a saturated carbon; -27.6; -27.1; 19.9
CCCC(=S)OC + ClCl → COC(=S)CCCCl + Cl: chlorination of a saturated carbon; -29.5; -28.3; 20.7
CCCC(=S)OC + C → CC + CCC(=S)OC: exchange of groups with methane; 2.8; 2.1; -1.5
O=C(O)C1CCSCC1 → C1CCSCC1 + O=C=O: loss of carbon dioxide; -5.9; -16.5; 12.1
O=C(O)C1CCSCC1 + CN → CNC(=O)C1CCSCC1 + O: condensation of the acid with methylamine; -5.6; -5.0; 3.7
O=C(O)C1CCSCC1 + OO → O=C(O)C1CCS(=O)CC1 + O: oxidation of the sulfur atom with hydrogen peroxide; -53.1; -51.4; 37.7
O=C(O)C1CCSCC1 + ClCl → O=C(O)C1CCSC(Cl)C1 + Cl: chlorination of a saturated carbon; -29.9; -29.2; 21.4
O=C(O)C1CCSCC1 + CO → COC(=O)C1CCSCC1 + O: esterification with methanol; -5.0; -3.8; 2.8
O=C(O)C1CCSCC1 + ClCl → O=C(O)C1CCSCC1Cl + Cl: chlorination of a saturated carbon; -30.8; -30.1; 22.1
O=C(O)C1CCSCC1 + C → CC1CCSCC1 + O=CO: exchange of groups with methane; 8.3; 6.5; -4.8
CC(C)Oc1cccs1 + O[N+](=O)[O-] → CC(C)Oc1ccc([N+](=O)[O-])s1 + O: nitration of the aromatic ring with nitric acid; -28.6; -27.1; 19.9
CC(C)Oc1cccs1 + ClCl → CC(C)Oc1ccc(Cl)s1 + Cl: chlorination of the aromatic ring; -25.4; -24.9; 18.3
CC(C)Oc1cccs1 + C → CC + CCOc1cccs1: exchange of groups with methane; 5.9; 4.7; -3.4
CC(C)Oc1cccs1 + O[N+](=O)[O-] → CC(C)Oc1sccc1[N+](=O)[O-] + O: nitration of the aromatic ring with nitric acid; -27.7; -26.1; 19.2
CC(C)Oc1cccs1 + ClCl → CC(C)(Cl)Oc1cccs1 + Cl: chlorination of a saturated carbon; -32.6; -31.5; 23.1
CC(C)Oc1cccs1 + ClCl → CC(CCl)Oc1cccs1 + Cl: chlorination of a saturated carbon; -27.5; -26.9; 19.7
CC(C)Oc1cccs1 + ClCl → CC(C)Oc1cc(Cl)cs1 + Cl: chlorination of the aromatic ring; -28.3; -27.9; 20.5